Computed bond dissociation enthalpy by substituent (gas phase, 298.15 K, ±1.9 kJ/mol)

| substituent | molecule | product | bond dissociation enthalpy (kJ/mol) |
| --- | --- | --- | --- |
| dimethylamino | C=NC(=O)CN(C)C | [CH]=NC(=O)CN(C)C + [H] | 408 |
| tert-butyl | C=NC(=O)CC(C)(C)C | [CH]=NC(=O)CC(C)(C)C + [H] | 408 |
| propargyl | C#CCCC(=O)N=C | [CH]=NC(=O)CCC#C + [H] | 409 |
| ethyl | C=NC(=O)CCC | [CH]=NC(=O)CCC + [H] | 409 |
| isopropyl | C=NC(=O)CC(C)C | [CH]=NC(=O)CC(C)C + [H] | 409 |
| cyclobutyl | C=NC(=O)CC1CCC1 | [CH]=NC(=O)CC1CCC1 + [H] | 409 |
| H | C=NC(C)=O | [CH]=NC(C)=O + [H] | 410 |
| allyl | C=CCCC(=O)N=C | [CH]=NC(=O)CCC=C + [H] | 410 |
| aminomethyl | C=NC(=O)CCN | [CH]=NC(=O)CCN + [H] | 410 |
| trimethylsilyl | C=NC(=O)C[Si](C)(C)C | [CH]=NC(=O)C[Si](C)(C)C + [H] | 411 |
| methoxy | C=NC(=O)COC | [CH]=NC(=O)COC + [H] | 411 |
| vinyl | C=CCC(=O)N=C | [CH]=NC(=O)CC=C + [H] | 411 |
| silyl | C=NC(=O)C[SiH3] | [CH]=NC(=O)C[SiH3] + [H] | 411 |
| cyanomethyl | C=NC(=O)CCC#N | [CH]=NC(=O)CCC#N + [H] | 411 |
| dimethylphosphino | C=NC(=O)CP(C)C | [CH]=NC(=O)CP(C)C + [H] | 411 |
| mercapto | C=NC(=O)CS | [CH]=NC(=O)CS + [H] | 411 |
| 4-methylphenyl | C=NC(=O)Cc1ccc(C)cc1 | [CH]=NC(=O)Cc1ccc(C)cc1 + [H] | 412 |
| 4-aminophenyl | C=NC(=O)Cc1ccc(N)cc1 | [CH]=NC(=O)Cc1ccc(N)cc1 + [H] | 412 |
| phenyl | C=NC(=O)Cc1ccccc1 | [CH]=NC(=O)Cc1ccccc1 + [H] | 412 |
| 4-cyanophenyl | C=NC(=O)Cc1ccc(C#N)cc1 | [CH]=NC(=O)Cc1ccc(C#N)cc1 + [H] | 412 |
| 4-(trifluoromethyl)phenyl | C=NC(=O)Cc1ccc(C(F)(F)F)cc1 | [CH]=NC(=O)Cc1ccc(C(F)(F)F)cc1 + [H] | 412 |
| 4-pyridyl | C=NC(=O)Cc1ccncc1 | [CH]=NC(=O)Cc1ccncc1 + [H] | 412 |
| 2-thienyl | C=NC(=O)Cc1cccs1 | [CH]=NC(=O)Cc1cccs1 + [H] | 412 |
| hydroxy | C=NC(=O)CO | [CH]=NC(=O)CO + [H] | 412 |
| fluoromethyl | C=NC(=O)CCF | [CH]=NC(=O)CCF + [H] | 413 |
| benzyl | C=NC(=O)CCc1ccccc1 | [CH]=NC(=O)CCc1ccccc1 + [H] | 413 |
| chloro | C=NC(=O)CCl | [CH]=NC(=O)CCl + [H] | 414 |
| 2-hydroxyethyl | C=NC(=O)CCCO | [CH]=NC(=O)CCCO + [H] | 414 |
| difluoromethyl | C=NC(=O)CC(F)F | [CH]=NC(=O)CC(F)F + [H] | 414 |
| 4-fluorophenyl | C=NC(=O)Cc1ccc(F)cc1 | [CH]=NC(=O)Cc1ccc(F)cc1 + [H] | 414 |
| oxiranyl | C=NC(=O)CC1CO1 | [CH]=NC(=O)CC1CO1 + [H] | 415 |
| trifluoromethoxy | C=NC(=O)COC(F)(F)F | [CH]=NC(=O)COC(F)(F)F + [H] | 415 |
| cyano | C=NC(=O)CC#N | [CH]=NC(=O)CC#N + [H] | 415 |
| 2-oxopropyl | C=NC(=O)CCC(C)=O | [CH]=NC(=O)CCC(C)=O + [H] | 416 |
| carboxymethyl | C=NC(=O)CCC(=O)O | [CH]=NC(=O)CCC(=O)O + [H] | 416 |
| formyl | C=NC(=O)CC=O | [CH]=NC(=O)CC=O + [H] | 416 |
| acetoxy | C=NC(=O)COC(C)=O | [CH]=NC(=O)COC(C)=O + [H] | 416 |
| carboxy | C=NC(=O)CC(=O)O | [CH]=NC(=O)CC(=O)O + [H] | 418 |
| acetyl | C=NC(=O)CC(C)=O | [CH]=NC(=O)CC(C)=O + [H] | 419 |
| methylsulfonyl | C=NC(=O)CS(C)(=O)=O | [CH]=NC(=O)CS(C)(=O)=O + [H] | 421 |

| substituent | molecule | product | bond dissociation enthalpy (kJ/mol) |
| --- | --- | --- | --- |
| methylthio | CSc1ccc(C)[nH]1 | CSC1=CC=C(C)[N]1 + [H] | 346 |
| 4-nitrophenyl | Cc1ccc(-c2ccc([N+](=O)[O-])cc2)[nH]1 | CC1=CC=C(c2ccc([N+](=O)[O-])cc2)[N]1 + [H] | 361 |
| hydroxymethyl | Cc1ccc(CO)[nH]1 | CC1=CC=C(CO)[N]1 + [H] | 369 |
| tert-butyl | Cc1ccc(C(C)(C)C)[nH]1 | CC1=CC=C(C(C)(C)C)[N]1 + [H] | 370 |
| benzyl | Cc1ccc(Cc2ccccc2)[nH]1 | CC1=CC=C(Cc2ccccc2)[N]1 + [H] | 373 |
| aminomethyl | Cc1ccc(CN)[nH]1 | CC1=CC=C(CN)[N]1 + [H] | 376 |

| substituent | molecule | product | bond dissociation enthalpy (kJ/mol) |
| --- | --- | --- | --- |
| vinyl | C=CC(C#N)NC(=O)c1ccccc1 | C=C[CH]C#N + [NH]C(=O)c1ccccc1 | 303 |
| ethynyl | C#CC(C#N)NC(=O)c1ccccc1 | C#C[CH]C#N + [NH]C(=O)c1ccccc1 | 304 |
| phenyl | N#CC(NC(=O)c1ccccc1)c1ccccc1 | N#C[CH]c1ccccc1 + [NH]C(=O)c1ccccc1 | 308 |
| methylthio | CSC(C#N)NC(=O)c1ccccc1 | CS[CH]C#N + [NH]C(=O)c1ccccc1 | 316 |
| cyano | N#CC(C#N)NC(=O)c1ccccc1 | N#C[CH]C#N + [NH]C(=O)c1ccccc1 | 318 |
| dimethylamino | CN(C)C(C#N)NC(=O)c1ccccc1 | CN(C)[CH]C#N + [NH]C(=O)c1ccccc1 | 320 |
| mercapto | N#CC(S)NC(=O)c1ccccc1 | N#C[CH]S + [NH]C(=O)c1ccccc1 | 327 |
| amino | N#CC(N)NC(=O)c1ccccc1 | N#C[CH]N + [NH]C(=O)c1ccccc1 | 329 |
| formyl | N#CC(C=O)NC(=O)c1ccccc1 | N#C[CH]C=O + [NH]C(=O)c1ccccc1 | 333 |
| acetamido | CC(=O)NC(C#N)NC(=O)c1ccccc1 | CC(=O)N[CH]C#N + [NH]C(=O)c1ccccc1 | 334 |
| acetyl | CC(=O)C(C#N)NC(=O)c1ccccc1 | CC(=O)[CH]C#N + [NH]C(=O)c1ccccc1 | 339 |
| cyclopropyl | N#CC(NC(=O)c1ccccc1)C1CC1 | N#C[CH]C1CC1 + [NH]C(=O)c1ccccc1 | 339 |
| carboxy | N#CC(NC(=O)c1ccccc1)C(=O)O | N#C[CH]C(=O)O + [NH]C(=O)c1ccccc1 | 340 |
| methoxycarbonyl | COC(=O)C(C#N)NC(=O)c1ccccc1 | COC(=O)[CH]C#N + [NH]C(=O)c1ccccc1 | 342 |
| methoxy | COC(C#N)NC(=O)c1ccccc1 | CO[CH]C#N + [NH]C(=O)c1ccccc1 | 345 |
| carbamoyl | N#CC(NC(=O)c1ccccc1)C(N)=O | N#C[CH]C(N)=O + [NH]C(=O)c1ccccc1 | 345 |
| chloro | N#CC(Cl)NC(=O)c1ccccc1 | N#C[CH]Cl + [NH]C(=O)c1ccccc1 | 348 |
| H | N#CCNC(=O)c1ccccc1 | [CH2]C#N + [NH]C(=O)c1ccccc1 | 349 |
| methyl | CC(C#N)NC(=O)c1ccccc1 | C[CH]C#N + [NH]C(=O)c1ccccc1 | 351 |
| bromo | N#CC(Br)NC(=O)c1ccccc1 | N#C[CH]Br + [NH]C(=O)c1ccccc1 | 353 |
| ethyl | CCC(C#N)NC(=O)c1ccccc1 | CC[CH]C#N + [NH]C(=O)c1ccccc1 | 353 |
| hydroxy | N#CC(O)NC(=O)c1ccccc1 | N#C[CH]O + [NH]C(=O)c1ccccc1 | 354 |
| tert-butyl | CC(C)(C)C(C#N)NC(=O)c1ccccc1 | CC(C)(C)[CH]C#N + [NH]C(=O)c1ccccc1 | 358 |
| isopropyl | CC(C)C(C#N)NC(=O)c1ccccc1 | CC(C)[CH]C#N + [NH]C(=O)c1ccccc1 | 358 |
| acetoxy | CC(=O)OC(C#N)NC(=O)c1ccccc1 | CC(=O)O[CH]C#N + [NH]C(=O)c1ccccc1 | 361 |
| aminomethyl | N#CC(CN)NC(=O)c1ccccc1 | N#C[CH]CN + [NH]C(=O)c1ccccc1 | 362 |
| trifluoromethyl | N#CC(NC(=O)c1ccccc1)C(F)(F)F | N#C[CH]C(F)(F)F + [NH]C(=O)c1ccccc1 | 362 |
| hydroxymethyl | N#CC(CO)NC(=O)c1ccccc1 | N#C[CH]CO + [NH]C(=O)c1ccccc1 | 363 |
| methylsulfonyl | CS(=O)(=O)C(C#N)NC(=O)c1ccccc1 | CS(=O)(=O)[CH]C#N + [NH]C(=O)c1ccccc1 | 364 |
| nitro | N#CC(NC(=O)c1ccccc1)[N+](=O)[O-] | N#C[CH][N+](=O)[O-] + [NH]C(=O)c1ccccc1 | 368 |
| fluoro | N#CC(F)NC(=O)c1ccccc1 | N#C[CH]F + [NH]C(=O)c1ccccc1 | 376 |